Deprotonation enthalpies, computed (gas phase, 298.15 K, from a machine-learned potential, ±0.02 eV):

**SCN1CCOC1**

ion formed	atom	deprotonation enthalpy (eV)
[S-]CN1CCOC1	S	15.115

**Cc1ccc(C=O)[nH]1**

ion formed	atom	deprotonation enthalpy (eV)
Cc1ccc(C=O)[n-]1	N	14.997